Conformers, calculated (gas phase, atoms numbered as in the SMILES, hydrogens last, ±0.1 kcal/mol)

**O=C(CCCl)O/N=C\C1CC1**

| conformer | shape | energy above the lowest (kcal/mol) |
| --- | --- | --- |
| 1 | O1-C2-C3-C4 1°; C2-C3-C4-Cl5 179°; O1-C2-O6-N7 179°; C2-O6-N7-C8 176°; N7-C8-C9-C10 147° | 0.00 |
| 2 | O1-C2-C3-C4 2°; C2-C3-C4-Cl5 180°; O1-C2-O6-N7 3°; C2-O6-N7-C8 -175°; N7-C8-C9-C10 -147° | 0.85 |
| 3 | O1-C2-C3-C4 39°; C2-C3-C4-Cl5 70°; O1-C2-O6-N7 6°; C2-O6-N7-C8 -163°; N7-C8-C9-C10 143° | 1.17 |
| 4 | O1-C2-C3-C4 0°; C2-C3-C4-Cl5 -180°; O1-C2-O6-N7 -180°; C2-O6-N7-C8 178°; N7-C8-C9-C10 37° | 1.85 |
| 5 | O1-C2-C3-C4 100°; C2-C3-C4-Cl5 -176°; O1-C2-O6-N7 -180°; C2-O6-N7-C8 179°; N7-C8-C9-C10 -36° | 3.20 |

**C=C(C)c1cc(COC)n[nH]1**

| conformer | shape | energy above the lowest (kcal/mol) |
| --- | --- | --- |
| 1 | C1-C2-C4-C5 -167°; C5-C6-C7-O8 -53°; C6-C7-O8-C9 -67° | 0.00 |
| 2 | C1-C2-C4-C5 -4°; C5-C6-C7-O8 -62°; C6-C7-O8-C9 -67° | 0.54 |
| 3 | C1-C2-C4-C5 -176°; C5-C6-C7-O8 5°; C6-C7-O8-C9 179° | 0.99 |
| 4 | C1-C2-C4-C5 0°; C5-C6-C7-O8 1°; C6-C7-O8-C9 -180° | 1.45 |
| 5 | C1-C2-C4-C5 -2°; C5-C6-C7-O8 -91°; C6-C7-O8-C9 68° | 1.98 |

**CC(=O)N[C@H](C#N)COC(C)=O**

| conformer | shape | energy above the lowest (kcal/mol) |
| --- | --- | --- |
| 1 | C1-C2-N4-C5 -176°; C2-N4-C5-C6 -146°; N4-C5-C8-O9 -57°; C5-C8-O9-C10 -77°; C8-O9-C10-C11 173° | 0.00 |
| 2 | C1-C2-N4-C5 177°; C2-N4-C5-C6 -104°; N4-C5-C8-O9 99°; C5-C8-O9-C10 -69°; C8-O9-C10-C11 177°; hydrogen bond N4-H···O12 2.06 Å | 0.22 |
| 3 | C1-C2-N4-C5 -177°; C2-N4-C5-C6 -112°; N4-C5-C8-O9 98°; C5-C8-O9-C10 -69°; C8-O9-C10-C11 178°; hydrogen bond N4-H···O12 2.05 Å | 0.45 |
| 4 | C1-C2-N4-C5 176°; C2-N4-C5-C6 -111°; N4-C5-C8-O9 60°; C5-C8-O9-C10 177°; C8-O9-C10-C11 -178° | 1.03 |
| 5 | C1-C2-N4-C5 -180°; C2-N4-C5-C6 -151°; N4-C5-C8-O9 -175°; C5-C8-O9-C10 -177°; C8-O9-C10-C11 -180° | 1.74 |

**CC(=O)c1n[nH]c2cc(C[C@]3(CO)CCNC3)c(C=O)cc12**

| conformer | shape | energy above the lowest (kcal/mol) |
| --- | --- | --- |
| 1 | C1-C2-C4-N5 1°; C8-C9-C10-C11 -85°; C9-C10-C11-C12 72°; C10-C11-C12-O13 179°; C11-C12-O13-H32 -25°; hydrogen bond O13-H···N16 1.94 Å | 0.00 |
| 2 | C1-C2-C4-N5 2°; C8-C9-C10-C11 84°; C9-C10-C11-C12 -61°; C10-C11-C12-O13 -54°; C11-C12-O13-H32 -155° | 2.02 |
| 3 | C1-C2-C4-N5 1°; C8-C9-C10-C11 -90°; C9-C10-C11-C12 -161°; C10-C11-C12-O13 -57°; C11-C12-O13-H32 77° | 3.35 |
| 4 | C1-C2-C4-N5 -1°; C8-C9-C10-C11 -87°; C9-C10-C11-C12 62°; C10-C11-C12-O13 55°; C11-C12-O13-H32 168° | 3.84 |
| 5 | C1-C2-C4-N5 0°; C8-C9-C10-C11 -89°; C9-C10-C11-C12 58°; C10-C11-C12-O13 57°; C11-C12-O13-H32 168° | 4.10 |

**O=C1C=CC(=O)C(Oc2ccccc2)=C1**

| conformer | shape | energy above the lowest (kcal/mol) |
| --- | --- | --- |
| 1 | C5-C7-O8-C9 -180°; C7-O8-C9-C10 -94° | 0.00 |
| 2 | C5-C7-O8-C9 56°; C7-O8-C9-C10 34° | 1.68 |

**CC(C)(C)/C=N\OC(=O)CCC(=O)O**

| conformer | shape | energy above the lowest (kcal/mol) |
| --- | --- | --- |
| 1 | C1-C2-C5-N6 -61°; C5-N6-O7-C8 175°; N6-O7-C8-O9 176°; O7-C8-C10-C11 -174°; C8-C10-C11-C12 68° | 0.00 |
| 2 | C1-C2-C5-N6 -62°; C5-N6-O7-C8 -150°; N6-O7-C8-O9 9°; O7-C8-C10-C11 -148°; C8-C10-C11-C12 65° | 0.47 |
| 3 | C1-C2-C5-N6 -62°; C5-N6-O7-C8 -172°; N6-O7-C8-O9 4°; O7-C8-C10-C11 -162°; C8-C10-C11-C12 67° | 0.75 |